Distorted molecules, calculated positions (Å) and forces (eV/Å, ±0.009). Atoms in the order of the SMILES, hydrogens last

O=[N+]([O-])N1CCN(C2CC2)CC1

Energy above the relaxed shape: 0.156 eV

atom	x (Å)	y (Å)	z (Å)	Fx (eV/Å)	Fy (eV/Å)	Fz (eV/Å)
O1	0.830	-3.703	-1.879	-0.007	0.002	0.007
N2	0.307	-3.433	-0.810	0.000	-0.009	-0.013
O3	-0.260	-4.224	-0.074	0.005	0.004	-0.005
N4	0.415	-2.121	-0.367	-0.009	0.014	0.024
C5	-0.590	-1.740	0.622	0.006	0.003	-0.024
C6	-0.226	-0.379	1.177	0.015	-0.007	0.006
N7	-0.109	0.598	0.107	0.040	0.013	-0.013
C8	0.132	1.911	0.631	-0.028	-0.010	-0.034
C9	-1.055	2.711	1.064	-0.408	-2.262	-3.025
C10	-0.311	3.077	-0.196	0.005	-0.034	-0.015
C11	0.953	0.194	-0.801	-0.038	-0.014	0.008
C12	0.634	-1.146	-1.432	0.003	-0.008	-0.012
H13	-0.595	-2.483	1.412	-0.004	-0.005	0.008
H14	-1.581	-1.706	0.159	0.005	0.001	0.005
H15	0.714	-0.461	1.746	-0.011	0.005	-0.003
H16	-1.008	-0.056	1.863	-0.007	0.000	0.002
H17	1.049	2.035	1.208	-0.004	-0.003	0.003
H18	-2.021	2.244	0.942	0.026	-0.036	-0.054
H19	-0.959	3.303	1.854	0.398	2.350	3.128
H20	-0.794	2.845	-1.133	0.004	-0.007	-0.003
H21	0.298	3.967	-0.189	-0.011	-0.001	0.005
H22	1.919	0.128	-0.279	0.013	-0.002	0.006
H23	1.043	0.942	-1.588	0.000	0.005	-0.006
H24	1.463	-1.484	-2.043	0.005	0.002	-0.006
H25	-0.259	-1.064	-2.059	0.003	0.000	0.008

C#CCNC(=O)Cc1ccc(N)cc1

Energy above the relaxed shape: 1.902 eV

atom	x (Å)	y (Å)	z (Å)	Fx (eV/Å)	Fy (eV/Å)	Fz (eV/Å)
C1	1.864	2.885	2.781	-3.820	0.608	-5.358
C2	1.158	2.978	1.755	2.573	0.049	4.378
C3	0.256	3.201	0.686	-3.630	2.129	-0.374
N4	-0.331	2.021	0.216	-2.355	-3.529	-1.427
C5	-1.694	1.839	-0.270	4.121	1.116	1.679
O6	-2.377	2.834	-0.289	-1.164	-0.463	-0.438
C7	-2.068	0.394	-0.684	-0.506	1.343	1.433
C8	-0.988	-0.679	-0.573	-0.737	3.508	-6.214
C9	-0.150	-0.918	-1.769	-2.385	0.726	0.816
C10	0.750	-1.948	-1.724	-0.037	0.782	0.309
C11	0.935	-2.603	-0.499	3.159	-3.106	-0.335
N12	2.030	-3.674	-0.434	-3.431	3.808	4.072
C13	0.216	-2.297	0.621	-0.166	-0.723	0.389
C14	-0.795	-1.335	0.516	0.619	-2.317	5.223
H15	2.518	2.650	3.500	1.890	-0.542	2.207
H16	-0.680	3.879	0.887	1.759	-0.903	0.428
H17	0.679	3.708	-0.130	1.228	0.869	-0.990
H18	0.272	1.221	0.169	-0.042	-0.248	-0.019
H19	-2.478	0.604	-1.653	-0.062	-0.623	-0.822
H20	-2.965	0.236	-0.031	0.774	-0.402	-0.467
H21	-0.443	-0.324	-2.682	0.768	-0.857	1.000
H22	1.362	-2.182	-2.566	0.257	-0.231	-0.382
H23	2.304	-4.038	-1.261	0.665	-1.567	-2.843
H24	1.858	-4.298	0.360	0.301	0.192	-1.065
H25	0.334	-2.876	1.544	0.099	0.377	-0.425
H26	-1.364	-1.143	1.444	0.119	0.003	-0.777

C=C[C@H](CN)N/C=C/S(C)(=O)=O

Energy above the relaxed shape: 0.148 eV

atom	x (Å)	y (Å)	z (Å)	Fx (eV/Å)	Fy (eV/Å)	Fz (eV/Å)
C1	-2.428	0.478	-0.830	0.011	-0.023	0.005
C2	-1.458	1.386	-0.866	-0.010	-0.022	-0.002
C3	0.013	1.085	-1.011	-0.018	0.017	-0.029
C4	0.547	1.665	-2.323	0.003	0.004	-0.005
N5	0.021	0.887	-3.439	-0.007	-0.005	0.005
N6	0.334	-0.318	-0.984	0.011	-0.027	-0.014
C7	0.370	-1.066	0.136	0.013	-0.026	-0.007
C8	0.119	-0.643	1.394	0.022	-0.040	-0.002
S9	0.194	-1.791	2.681	-0.068	0.016	0.048
C10	1.648	-1.356	3.592	-2.836	0.334	2.129
O11	-0.920	-1.569	3.558	-0.018	-0.007	-0.010
O12	0.422	-3.097	2.122	0.017	0.025	0.009
H13	-2.209	-0.581	-0.874	-0.007	0.028	-0.001
H14	-3.463	0.773	-0.732	0.003	-0.002	0.001
H15	-1.703	2.441	-0.797	-0.001	0.016	0.002
H16	0.546	1.574	-0.190	0.011	0.009	0.018
H17	1.632	1.576	-2.329	0.002	0.000	0.002
H18	0.295	2.730	-2.360	-0.003	-0.005	0.004
H19	0.448	1.170	-4.309	-0.004	0.001	0.006
H20	-0.977	1.029	-3.528	0.012	0.000	-0.008
H21	0.405	-0.763	-1.884	-0.004	0.010	0.007
H22	0.628	-2.108	-0.010	-0.005	0.024	0.006
H23	-0.225	0.345	1.657	-0.010	0.026	0.010
H24	1.696	-2.040	4.437	-0.055	0.032	0.004
H25	1.550	-0.333	3.942	-0.054	0.017	0.040
H26	2.448	-1.463	3.001	2.998	-0.407	-2.216

COCC(CC=O)COC

Energy above the relaxed shape: 0.347 eV

atom	x (Å)	y (Å)	z (Å)	Fx (eV/Å)	Fy (eV/Å)	Fz (eV/Å)
C1	2.860	0.473	1.480	0.378	1.470	2.323
O2	1.557	0.227	1.151	-1.310	-0.464	-2.502
C3	1.444	0.142	-0.309	-0.658	-2.223	1.033
C4	-0.005	-0.250	-0.664	0.477	1.849	1.928
C5	-0.441	-1.561	-0.047	-0.667	0.569	-0.424
C6	0.186	-2.747	-0.681	0.273	-0.311	-0.761
O7	0.925	-2.693	-1.651	-0.489	-0.231	0.798
C8	-0.932	0.923	-0.225	-0.087	-2.227	-0.384
O9	-2.230	0.624	-0.687	-0.160	0.169	-0.375
C10	-3.154	1.618	-0.309	-0.040	-0.351	0.413
H11	2.837	0.538	2.589	0.429	-0.028	-0.563
H12	3.537	-0.300	1.200	0.598	-0.682	-0.484
H13	3.193	1.456	1.115	0.150	-0.248	-0.142
H14	2.120	-0.663	-0.706	-0.347	0.740	0.481
H15	1.699	1.070	-0.761	0.310	0.962	-0.280
H16	-0.047	-0.292	-1.709	-0.133	-0.282	-1.636
H17	-1.540	-1.631	-0.182	0.462	-0.229	0.137
H18	-0.253	-1.576	1.019	0.057	-0.035	0.334
H19	-0.111	-3.720	-0.234	0.240	0.093	-0.167
H20	-0.596	1.856	-0.595	0.469	1.042	-0.677
H21	-0.938	0.980	0.837	0.016	0.100	1.140
H22	-2.884	2.595	-0.697	0.171	0.233	-0.080
H23	-3.194	1.663	0.791	-0.203	0.149	-0.235
H24	-4.126	1.347	-0.717	0.065	-0.068	0.126

COP(=O)(OC)[C@H]1C[C@@H](C)CO1

Energy above the relaxed shape: 6.732 eV

atom	x (Å)	y (Å)	z (Å)	Fx (eV/Å)	Fy (eV/Å)	Fz (eV/Å)
C1	0.577	1.713	-2.679	-0.522	-3.966	-2.599
O2	-0.522	0.653	-2.362	2.575	1.310	-2.035
P3	-0.055	-0.442	-1.345	5.730	-1.394	-2.570
O4	1.448	-0.739	-1.220	-3.811	0.777	-0.396
O5	-0.930	-1.688	-1.669	-3.370	5.022	5.646
C6	-0.670	-2.427	-2.646	3.834	-9.372	-5.430
C7	-0.782	0.335	-0.111	-7.743	-1.702	11.010
C8	-0.703	-0.416	1.454	-4.258	-5.045	-1.581
C9	-0.243	0.544	2.426	1.486	1.976	2.702
C10	0.737	-0.096	3.552	-3.900	0.995	-1.986
C11	0.443	1.538	1.521	3.386	-0.723	1.781
O12	-0.315	1.436	0.416	0.984	7.771	-4.069
H13	0.360	1.851	-3.701	-0.723	0.718	-1.316
H14	0.277	2.562	-2.179	0.456	1.557	1.695
H15	1.595	1.243	-2.867	-1.047	0.743	1.964
H16	-1.327	-3.511	-2.671	1.561	3.192	0.210
H17	0.449	-2.771	-2.450	-1.841	-0.112	-0.987
H18	-0.632	-2.064	-3.682	-0.657	0.610	0.378
H19	-2.031	0.450	0.005	3.086	-0.518	-1.910
H20	-0.043	-1.200	1.206	1.391	-1.005	0.663
H21	-1.724	-1.098	1.801	2.537	2.235	-1.114
H22	-1.048	1.192	2.857	0.219	-1.201	0.150
H23	1.517	-0.554	3.066	1.451	-1.716	-1.280
H24	0.061	-0.753	4.082	0.588	-0.273	0.617
H25	1.213	0.639	4.105	0.239	1.530	1.563
H26	1.478	1.217	1.348	0.098	-0.600	-0.377
H27	0.718	2.570	1.918	-1.748	-0.812	-0.728

C=CCCC=C=CC(=O)OC

Energy above the relaxed shape: 0.262 eV

atom	x (Å)	y (Å)	z (Å)	Fx (eV/Å)	Fy (eV/Å)	Fz (eV/Å)
C1	2.511	1.112	1.543	0.358	1.510	-0.316
C2	1.899	0.989	0.366	-0.045	1.116	-0.357
C3	1.716	2.122	-0.625	1.293	1.101	1.243
C4	0.268	2.387	-0.951	-0.465	-0.043	-0.293
C5	-0.288	1.225	-1.735	-1.330	-0.449	0.675
C6	-1.172	0.374	-1.250	0.923	0.841	-0.198
C7	-1.947	-0.506	-0.680	-0.436	-1.137	0.297
C8	-1.358	-1.716	-0.013	1.464	-0.149	0.731
O9	-0.165	-1.961	0.155	-1.657	0.540	-0.548
O10	-2.320	-2.520	0.486	-0.104	0.848	-0.621
C11	-1.849	-3.657	1.176	-0.858	-0.580	1.563
H12	2.572	0.292	2.211	0.109	-0.525	0.528
H13	2.972	2.088	1.846	-0.464	-1.071	-0.272
H14	1.422	0.083	0.074	-0.162	-0.813	0.013
H15	2.232	1.900	-1.560	0.205	0.011	0.020
H16	2.169	3.077	-0.182	-0.452	-1.266	-0.657
H17	-0.307	2.529	-0.032	0.008	-0.017	-0.140
H18	0.193	3.303	-1.552	-0.057	-0.214	0.123
H19	-0.009	1.057	-2.755	0.384	0.137	-0.458
H20	-3.036	-0.453	-0.700	0.341	0.068	-0.018
H21	-1.272	-3.373	2.084	-0.450	-0.095	-0.640
H22	-2.793	-4.202	1.480	1.285	0.486	-0.383
H23	-1.208	-4.254	0.554	0.112	-0.301	-0.291

C=C[C@H](CC(=O)O)N/C=C\CC#N

Energy above the relaxed shape: 8.651 eV

atom	x (Å)	y (Å)	z (Å)	Fx (eV/Å)	Fy (eV/Å)	Fz (eV/Å)
C1	-0.234	3.287	-1.171	2.042	-0.758	-5.732
C2	-0.549	2.329	-0.386	-2.693	0.484	6.381
C3	-0.648	0.883	-0.603	1.001	-0.205	2.749
C4	-2.085	0.394	-0.444	0.773	-1.201	-8.726
C5	-2.002	-1.156	-1.086	-0.623	6.593	16.217
O6	-2.002	-1.492	-2.110	0.173	-4.616	-12.043
O7	-1.916	-1.870	0.183	0.224	-2.356	-3.090
N8	0.222	0.121	0.445	-0.244	4.676	-2.563
C9	1.552	0.424	0.428	1.473	-9.797	4.864
C10	2.586	-0.512	0.932	-23.401	-3.009	-1.418
C11	2.022	-1.872	1.733	10.122	9.150	4.239
C12	1.358	-2.670	1.062	-11.828	-14.326	-15.017
N13	0.675	-3.427	0.165	5.665	6.330	7.819
H14	-0.304	4.328	-1.081	-0.077	1.043	0.645
H15	0.140	2.905	-2.228	-0.644	1.118	1.861
H16	-0.969	2.692	0.673	0.905	-0.995	-2.028
H17	-0.217	0.807	-1.573	-0.038	-1.219	-1.178
H18	-2.702	0.916	-1.347	1.157	-0.778	2.480
H19	-2.561	0.393	0.441	-1.161	0.243	3.052
H20	-1.748	-2.837	-0.093	-0.132	1.738	0.921
H21	-0.198	-0.706	0.680	-0.468	-2.640	0.834
H22	1.840	1.164	-0.099	1.758	5.422	-3.307
H23	3.389	-0.301	0.970	18.436	4.526	0.934
H24	3.032	-2.197	2.117	-1.032	-0.519	-0.275
H25	1.520	-1.567	2.569	-1.390	1.097	2.379